Electron affinities of radicals (calculated, gas phase, 298.15 K, machine-learned potential, ±0.6 kcal/mol)

radical	anion	electron affinity (kcal/mol)
CN(C)c1ncc(C([NH])=O)cc1S(N)(=O)=O	CN(C)c1ncc(C([NH-])=O)cc1S(N)(=O)=O	82.1
CN(C)c1ncc(C(N)=O)cc1S([NH])(=O)=O	CN(C)c1ncc(C(N)=O)cc1S([NH-])(=O)=O	85.7
C=Cc1ccc2c(c1)[N]C=C2c1ccccc1	C=Cc1ccc2c(-c3ccccc3)c[n-]c2c1	60.7
[CH2]S(=O)(=O)C1CC(=O)N(O)C1	[CH2-]S(=O)(=O)C1CC(=O)N(O)C1	64.4
CS(=O)(=O)[C]1CC(=O)N(O)C1	CS(=O)(=O)[C-]1CC(=O)N(O)C1	59.4
CS(=O)(=O)C1[CH]C(=O)N(O)C1	CS(=O)(=O)C1[CH-]C(=O)N(O)C1	64.8
CS(=O)(=O)C1CC(=O)N([O])C1	CS(=O)(=O)C1CC(=O)N([O-])C1	52.6
C=Cc1cccc([N]C(=O)CF)c1	C=Cc1cccc([N-]C(=O)CF)c1	69.8
C=Cc1cccc(NC(=O)[CH]F)c1	C=Cc1cccc(NC(=O)[CH-]F)c1	42.9
[CH2]C(=O)NCN=C=N	[CH2-]C(=O)NCN=C=N	44.9
CC(=O)[N]CN=C=N	CC(=O)[N-]CN=C=N	71.8
[CH2]S(=O)(=O)CNC(=O)c1cccc(C=O)c1	[CH2-]S(=O)(=O)CNC(=O)c1cccc(C=O)c1	63.9
CS(=O)(=O)[CH]NC(=O)c1cccc(C=O)c1	CS(=O)(=O)[CH-]NC(=O)c1cccc(C=O)c1	52.9
CS(=O)(=O)C[N]C(=O)c1cccc(C=O)c1	CS(=O)(=O)C[N-]C(=O)c1cccc(C=O)c1	91.9
COC(=O)c1cccc([N]CC(C)=O)c1	COC(=O)c1cccc([N-]CC(C)=O)c1	52.8
COC(=O)c1cccc(N[CH]C(C)=O)c1	COC(=O)c1cccc(N[CH-]C(C)=O)c1	38.7
[CH2]C(=O)CNc1cccc(C(=O)OC)c1	[CH2-]C(=O)CNc1cccc(C(=O)OC)c1	56.0
COC1C[CH]C(=O)C(N)C1	COC1C[CH-]C(=O)C(N)C1	44.7
COC1CCC(=O)[C](N)C1	COC1CCC(=O)[C-](N)C1	26.5
COC1CCC(=O)C([NH])C1	COC1CCC(=O)C([NH-])C1	27.3
N#Cc1cc2c3c(nc(OCC[NH])c2s1)CCC3OC(F)(F)F	N#Cc1cc2c3c(nc(OCC[NH-])c2s1)CCC3OC(F)(F)F	31.3
[O]C(C=CCc1ccccc1)Cc1ccccc1	[O-]C(C=CCc1ccccc1)Cc1ccccc1	53.9